Calculated bond dissociation enthalpy by substituent (isolated molecules, 298.15 K, ±0.5 kcal/mol)

| substituent | molecule | product | bond dissociation enthalpy (kcal/mol) |
| --- | --- | --- | --- |
| dimethylamino | CC(=O)Oc1nc(N(C)C)c[nH]1 | CC(=O)Oc1nc(N(C)C)[c][nH]1 + [H] | 108.8 |
| amino | CC(=O)Oc1nc(N)c[nH]1 | CC(=O)Oc1nc(N)[c][nH]1 + [H] | 111.5 |
| methoxy | COc1c[nH]c(OC(C)=O)n1 | COc1[c][nH]c(OC(C)=O)n1 + [H] | 116.8 |
| hydroxy | CC(=O)Oc1nc(O)c[nH]1 | CC(=O)Oc1nc(O)[c][nH]1 + [H] | 117.4 |
| methylthio | CSc1c[nH]c(OC(C)=O)n1 | CSc1[c][nH]c(OC(C)=O)n1 + [H] | 118.0 |
| acetamido | CC(=O)Nc1c[nH]c(OC(C)=O)n1 | CC(=O)Nc1[c][nH]c(OC(C)=O)n1 + [H] | 119.5 |
| mercapto | CC(=O)Oc1nc(S)c[nH]1 | CC(=O)Oc1nc(S)[c][nH]1 + [H] | 119.9 |
| phenyl | CC(=O)Oc1nc(-c2ccccc2)c[nH]1 | CC(=O)Oc1nc(-c2ccccc2)[c][nH]1 + [H] | 120.1 |
| tert-butyl | CC(=O)Oc1nc(C(C)(C)C)c[nH]1 | CC(=O)Oc1nc(C(C)(C)C)[c][nH]1 + [H] | 120.3 |
| isopropyl | CC(=O)Oc1nc(C(C)C)c[nH]1 | CC(=O)Oc1nc(C(C)C)[c][nH]1 + [H] | 120.3 |
| methyl | CC(=O)Oc1nc(C)c[nH]1 | CC(=O)Oc1nc(C)[c][nH]1 + [H] | 120.5 |
| ethyl | CCc1c[nH]c(OC(C)=O)n1 | CCc1[c][nH]c(OC(C)=O)n1 + [H] | 120.5 |
| vinyl | C=Cc1c[nH]c(OC(C)=O)n1 | C=Cc1[c][nH]c(OC(C)=O)n1 + [H] | 120.5 |
| H | CC(=O)Oc1ncc[nH]1 | CC(=O)Oc1nc[c][nH]1 + [H] | 120.6 |
| aminomethyl | CC(=O)Oc1nc(CN)c[nH]1 | CC(=O)Oc1nc(CN)[c][nH]1 + [H] | 120.6 |
| cyclopropyl | CC(=O)Oc1nc(C2CC2)c[nH]1 | CC(=O)Oc1nc(C2CC2)[c][nH]1 + [H] | 120.8 |
| hydroxymethyl | CC(=O)Oc1nc(CO)c[nH]1 | CC(=O)Oc1nc(CO)[c][nH]1 + [H] | 120.9 |
| benzyl | CC(=O)Oc1nc(Cc2ccccc2)c[nH]1 | CC(=O)Oc1nc(Cc2ccccc2)[c][nH]1 + [H] | 121.2 |
| ethynyl | C#Cc1c[nH]c(OC(C)=O)n1 | C#Cc1[c][nH]c(OC(C)=O)n1 + [H] | 121.3 |
| formyl | CC(=O)Oc1nc(C=O)c[nH]1 | CC(=O)Oc1nc(C=O)[c][nH]1 + [H] | 121.8 |
| acetyl | CC(=O)Oc1nc(C(C)=O)c[nH]1 | CC(=O)Oc1nc(C(C)=O)[c][nH]1 + [H] | 121.9 |
| methoxycarbonyl | COC(=O)c1c[nH]c(OC(C)=O)n1 | COC(=O)c1[c][nH]c(OC(C)=O)n1 + [H] | 121.9 |
| acetoxy | CC(=O)Oc1c[nH]c(OC(C)=O)n1 | CC(=O)Oc1[c][nH]c(OC(C)=O)n1 + [H] | 121.9 |
| cyano | CC(=O)Oc1nc(C#N)c[nH]1 | CC(=O)Oc1nc(C#N)[c][nH]1 + [H] | 121.9 |
| trifluoromethyl | CC(=O)Oc1nc(C(F)(F)F)c[nH]1 | CC(=O)Oc1nc(C(F)(F)F)[c][nH]1 + [H] | 122.0 |
| bromo | CC(=O)Oc1nc(Br)c[nH]1 | CC(=O)Oc1nc(Br)[c][nH]1 + [H] | 122.2 |
| chloro | CC(=O)Oc1nc(Cl)c[nH]1 | CC(=O)Oc1nc(Cl)[c][nH]1 + [H] | 122.2 |
| carbamoyl | CC(=O)Oc1nc(C(N)=O)c[nH]1 | CC(=O)Oc1nc(C(N)=O)[c][nH]1 + [H] | 122.4 |
| carboxy | CC(=O)Oc1nc(C(=O)O)c[nH]1 | CC(=O)Oc1nc(C(=O)O)[c][nH]1 + [H] | 122.6 |
| fluoro | CC(=O)Oc1nc(F)c[nH]1 | CC(=O)Oc1nc(F)[c][nH]1 + [H] | 122.6 |
| methylsulfonyl | CC(=O)Oc1nc(S(C)(=O)=O)c[nH]1 | CC(=O)Oc1nc(S(C)(=O)=O)[c][nH]1 + [H] | 123.0 |
| nitro | CC(=O)Oc1nc([N+](=O)[O-])c[nH]1 | CC(=O)Oc1nc([N+](=O)[O-])[c][nH]1 + [H] | 123.0 |